## Conformers (computed, gas phase, atoms numbered as in the SMILES, hydrogens last, ±0.4 kJ/mol)

### O=C(OCO)OCCc1ccccc1

conformer: shape | energy above the lowest (kJ/mol)
1: O1-C2-O3-C4 2°; C2-O3-C4-O5 -68°; O3-C4-O5-H17 73°; O1-C2-O6-C7 -1°; C2-O6-C7-C8 -82°; hydrogen bond O5-H···O1 2.21 Å | 0.0
2: O1-C2-O3-C4 -5°; C2-O3-C4-O5 68°; O3-C4-O5-H17 -72°; O1-C2-O6-C7 8°; C2-O6-C7-C8 100°; hydrogen bond O5-H···O1 2.18 Å | 0.5
3: O1-C2-O3-C4 -2°; C2-O3-C4-O5 67°; O3-C4-O5-H17 -73°; O1-C2-O6-C7 0°; C2-O6-C7-C8 -178°; hydrogen bond O5-H···O1 2.21 Å | 1.8
4: O1-C2-O3-C4 1°; C2-O3-C4-O5 -67°; O3-C4-O5-H17 73°; O1-C2-O6-C7 1°; C2-O6-C7-C8 172°; hydrogen bond O5-H···O1 2.21 Å | 2.4
5: O1-C2-O3-C4 2°; C2-O3-C4-O5 -68°; O3-C4-O5-H17 73°; O1-C2-O6-C7 -1°; C2-O6-C7-C8 -79°; hydrogen bond O5-H···O1 2.21 Å | 2.8

### O=C(OCO)OCCl

1: O1-C2-O3-C4 2°; C2-O3-C4-O5 -68°; O3-C4-O5-H11 75°; O1-C2-O6-C7 -4°; C2-O6-C7-Cl8 -84°; hydrogen bond O5-H···O1 2.25 Å | 0.0
2: O1-C2-O3-C4 -2°; C2-O3-C4-O5 68°; O3-C4-O5-H11 -75°; O1-C2-O6-C7 0°; C2-O6-C7-Cl8 -179°; hydrogen bond O5-H···O1 2.24 Å | 8.6
3: O1-C2-O3-C4 0°; C2-O3-C4-O5 -67°; O3-C4-O5-H11 74°; O1-C2-O6-C7 175°; C2-O6-C7-Cl8 -79°; hydrogen bond O5-H···O1 2.22 Å | 12.6
4: O1-C2-O3-C4 1°; C2-O3-C4-O5 -179°; O3-C4-O5-H11 -71°; O1-C2-O6-C7 -5°; C2-O6-C7-Cl8 -84° | 14.3
5: O1-C2-O3-C4 -1°; C2-O3-C4-O5 177°; O3-C4-O5-H11 70°; O1-C2-O6-C7 -5°; C2-O6-C7-Cl8 -84° | 15.0

### O=C(OCO)OCOC(F)(F)F

1: O1-C2-O3-C4 2°; C2-O3-C4-O5 -68°; O3-C4-O5-H15 75°; O1-C2-O6-C7 1°; C2-O6-C7-O8 179°; hydrogen bond O5-H···O1 2.24 Å | 0.0
2: O1-C2-O3-C4 2°; C2-O3-C4-O5 -68°; O3-C4-O5-H15 75°; O1-C2-O6-C7 -176°; C2-O6-C7-O8 73°; hydrogen bond O5-H···O1 2.23 Å | 4.0
3: O1-C2-O3-C4 -1°; C2-O3-C4-O5 179°; O3-C4-O5-H15 70°; O1-C2-O6-C7 4°; C2-O6-C7-O8 81° | 7.4
4: O1-C2-O3-C4 2°; C2-O3-C4-O5 -68°; O3-C4-O5-H15 75°; O1-C2-O6-C7 -175°; C2-O6-C7-O8 76°; hydrogen bond O5-H···O1 2.24 Å | 8.9
5: O1-C2-O3-C4 1°; C2-O3-C4-O5 -67°; O3-C4-O5-H15 74°; O1-C2-O6-C7 180°; C2-O6-C7-O8 178°; hydrogen bond O5-H···O1 2.23 Å | 11.4

### O=C(OCOC(F)(F)F)OCC1CCC1

1: O1-C2-O3-C4 -5°; C2-O3-C4-O5 -82°; O3-C4-O5-C6 -87°; C4-O5-C6-F7 57°; O1-C2-O10-C11 -2° | 0.0
2: O1-C2-O3-C4 -5°; C2-O3-C4-O5 -81°; O3-C4-O5-C6 -87°; C4-O5-C6-F7 -62°; O1-C2-O10-C11 -3° | 0.6
3: O1-C2-O3-C4 8°; C2-O3-C4-O5 106°; O3-C4-O5-C6 -84°; C4-O5-C6-F7 65°; O1-C2-O10-C11 -1° | 1.3
4: O1-C2-O3-C4 1°; C2-O3-C4-O5 179°; O3-C4-O5-C6 -90°; C4-O5-C6-F7 57°; O1-C2-O10-C11 0° | 6.2
5: O1-C2-O3-C4 0°; C2-O3-C4-O5 -179°; O3-C4-O5-C6 91°; C4-O5-C6-F7 64°; O1-C2-O10-C11 1° | 6.7

### O=C(OCOc1ccccc1)OCC1CC1

1: O1-C2-O3-C4 -6°; C2-O3-C4-O5 -81°; O3-C4-O5-C6 -76°; C4-O5-C6-C7 16°; O1-C2-O12-C13 0° | 0.0
2: O1-C2-O3-C4 -7°; C2-O3-C4-O5 -79°; O3-C4-O5-C6 -74°; C4-O5-C6-C7 12°; O1-C2-O12-C13 2° | 0.3
3: O1-C2-O3-C4 0°; C2-O3-C4-O5 175°; O3-C4-O5-C6 -78°; C4-O5-C6-C7 -168°; O1-C2-O12-C13 -4° | 4.2
4: O1-C2-O3-C4 0°; C2-O3-C4-O5 177°; O3-C4-O5-C6 79°; C4-O5-C6-C7 167°; O1-C2-O12-C13 1° | 5.9

### O=C(OCS)OCC1CC1

1: O1-C2-O3-C4 3°; C2-O3-C4-S5 77°; O3-C4-S5-H13 -80°; O1-C2-O6-C7 -4°; C2-O6-C7-C8 -92° | 0.0
2: O1-C2-O3-C4 -3°; C2-O3-C4-S5 -76°; O3-C4-S5-H13 80°; O1-C2-O6-C7 -1°; C2-O6-C7-C8 -78° | 0.5
3: O1-C2-O3-C4 -3°; C2-O3-C4-S5 -76°; O3-C4-S5-H13 80°; O1-C2-O6-C7 1°; C2-O6-C7-C8 179° | 1.5
4: O1-C2-O3-C4 -1°; C2-O3-C4-S5 173°; O3-C4-S5-H13 73°; O1-C2-O6-C7 -3°; C2-O6-C7-C8 -93° | 10.3
5: O1-C2-O3-C4 -1°; C2-O3-C4-S5 172°; O3-C4-S5-H13 73°; O1-C2-O6-C7 -2°; C2-O6-C7-C8 -78° | 10.7